Electron affinities of radicals, calculated (gas phase, 298.15 K, from a machine-learned potential, ±0.5 kcal/mol):

radical: anion | electron affinity (kcal/mol)
COC(=O)CC[C](C)C=O: COC(=O)CC[C-](C)C=O | 40.2
COC(=O)[CH]CC(C)C=O: COC(=O)[CH-]CC(C)C=O | 44.9